# Calculated isomers (gas phase, 298.15 K)

## C8H9NO2S (±0.01 eV)

| isomer | enthalpy above the lowest of these (eV) |
| --- | --- |
| CSCC(=O)/N=C/c1ccco1 | 0.000 |
| CSCC(=O)/N=C\c1ccco1 | 0.079 |

## C7H10O3 (±0.009 eV)

| isomer | enthalpy above the lowest of these (eV) |
| --- | --- |
| C#C[C@](O)(C[C@H]1CO1)OC | 0.000 |
| C#C[C@](O)(C[C@@H]1CO1)OC | 0.034 |

## C6H6F3N (±0.009 eV)

| isomer | enthalpy above the lowest of these (eV) |
| --- | --- |
| C#CCC/N=C/C(F)(F)F | 0.000 |
| C#CCC/N=C\C(F)(F)F | 0.167 |

## C10H9N3O3 (±0.03 eV)

| isomer | enthalpy above the lowest of these (eV) |
| --- | --- |
| N#CCN(C=O)Cc1ccc([N+](=O)[O-])cc1 | 0.000 |
| N#CCOC(=N)Cc1ccc([N+](=O)[O-])cc1 | 0.336 |

## C10H11FOS (±0.02 eV)

| isomer | enthalpy above the lowest of these (eV) |
| --- | --- |
| CCC(=O)SCc1ccc(F)cc1 | 0.000 |
| CCSC(=O)Cc1ccc(F)cc1 | 0.014 |
| CC(=O)CSCc1ccc(F)cc1 | 0.248 |
| CS[C@H](C=O)Cc1ccc(F)cc1 | 0.544 |
| Cc1ccc(CC(=S)OCF)cc1 | 0.567 |
| CSCO/C=C\c1ccc(F)cc1 | 1.240 |
| C[S@](=O)/C=C/c1cccc(CF)c1 | 1.558 |
| C[S@](=O)c1cccc(/C=C/CF)c1 | 1.567 |
| C=CO[C@H](/C=C/CF)c1cccs1 | 2.165 |
| C=C[C@H](O/C=C/CF)c1cccs1 | 2.180 |

## C15H14F2O (±0.03 eV)

| isomer | enthalpy above the lowest of these (eV) |
| --- | --- |
| OC[C@H](Cc1ccc(F)cc1)c1ccc(F)cc1 | 0.000 |
| COc1cccc(Cc2ccccc2C(F)F)c1 | 0.074 |
| COc1ccc(Cc2cccc(C(F)F)c2)cc1 | 0.114 |

## C13H17NO4 (±0.012 eV)

| isomer | enthalpy above the lowest of these (eV) |
| --- | --- |
| O=[N+]([O-])c1ccc([C@H](O)[C@@H](O)CC2CCC2)cc1 | 0.000 |
| O=[N+]([O-])c1ccc([C@H](O)[C@H](O)CC2CCC2)cc1 | 0.018 |

## C8H11NO (±0.009 eV)

| isomer | enthalpy above the lowest of these (eV) |
| --- | --- |
| C=CO[C@H](C#CC)/C=C\N | 0.000 |
| C=CO[C@H](C#CC)/C=C/N | 0.020 |